Computed conformers (gas phase, atoms numbered as in the SMILES, hydrogens last, machine-learned potential, ±0.1 kcal/mol):

**C=C[C@@H]1CSC[C@@](Oc2c[nH]nc2C(F)F)(C(=O)OCCO)C1**

conformer: shape | ΔE (kcal/mol)
- 1: C1-C2-C3-C4 0°; C6-C7-O8-C9 67°; C7-O8-C9-C10 -73°; N12-C13-C14-F15 128°; C6-C7-C17-O18 139°; C2 on C3 equatorial; O8 on C7 equatorial; C17 on C7 axial; hydrogen bond O22-H···O18 1.98 Å | 0.00
- 2: C1-C2-C3-C4 121°; C6-C7-O8-C9 171°; C7-O8-C9-C10 72°; N12-C13-C14-F15 -163°; C6-C7-C17-O18 151°; C2 on C3 equatorial; O8 on C7 equatorial; C17 on C7 axial; hydrogen bond O22-H···O18 2.11 Å | 0.27
- 3: C1-C2-C3-C4 2°; C6-C7-O8-C9 -179°; C7-O8-C9-C10 -19°; N12-C13-C14-F15 -121°; C6-C7-C17-O18 134°; C2 on C3 equatorial; O8 on C7 equatorial; C17 on C7 axial | 0.35
- 4: C1-C2-C3-C4 117°; C6-C7-O8-C9 -145°; C7-O8-C9-C10 -75°; N12-C13-C14-F15 112°; C6-C7-C17-O18 -18°; C2 on C3 equatorial; O8 on C7 equatorial; C17 on C7 axial | 2.01
- 5: C1-C2-C3-C4 121°; C6-C7-O8-C9 176°; C7-O8-C9-C10 -10°; N12-C13-C14-F15 85°; C6-C7-C17-O18 131°; C2 on C3 equatorial; O8 on C7 equatorial; C17 on C7 axial | 2.17

**C=C(C)CC(=O)Br**

- 1: C1-C2-C4-C5 112°; C2-C4-C5-O6 -1° | 0.00
- 2: C1-C2-C4-C5 112°; C2-C4-C5-O6 97° | 0.31
- 3: C1-C2-C4-C5 -11°; C2-C4-C5-O6 97° | 1.27

**CSc1nc(Cl)nc(C(=O)N[C@@H](C)CO)n1**

- 1: C1-S2-C3-N4 180°; N7-C8-C9-O10 -180°; C8-C9-N11-C12 174°; C9-N11-C12-C13 -73°; N11-C12-C14-O15 -87°; hydrogen bond O15-H···O10 1.86 Å | 0.00
- 2: C1-S2-C3-N4 0°; N7-C8-C9-O10 180°; C8-C9-N11-C12 -175°; C9-N11-C12-C13 176°; N11-C12-C14-O15 86°; hydrogen bond O15-H···O10 1.86 Å | 0.56
- 3: C1-S2-C3-N4 -180°; N7-C8-C9-O10 -177°; C8-C9-N11-C12 -177°; C9-N11-C12-C13 79°; N11-C12-C14-O15 -55° | 0.87
- 4: C1-S2-C3-N4 0°; N7-C8-C9-O10 -177°; C8-C9-N11-C12 -176°; C9-N11-C12-C13 84°; N11-C12-C14-O15 -58° | 1.43
- 5: C1-S2-C3-N4 180°; N7-C8-C9-O10 -180°; C8-C9-N11-C12 -179°; C9-N11-C12-C13 158°; N11-C12-C14-O15 177° | 1.60

**CCN(N)c1ccnc2ccccc12**

- 1: C1-C2-N3-N4 74°; C2-N3-N4-H20 -81°; C2-N3-C5-C6 -115° | 0.00
- 2: C1-C2-N3-N4 74°; C2-N3-N4-H20 81°; C2-N3-C5-C6 -119° | 0.03
- 3: C1-C2-N3-N4 -64°; C2-N3-N4-H20 37°; C2-N3-C5-C6 -114° | 1.12
- 4: C1-C2-N3-N4 63°; C2-N3-N4-H20 46°; C2-N3-C5-C6 -10° | 1.20
- 5: C1-C2-N3-N4 -166°; C2-N3-N4-H20 154°; C2-N3-C5-C6 20° | 1.40

**C1CC(CC[C@@H]2CNCO[C@@H]3CC[C@@H]23)C1**

- 1: C2-C3-C4-C5 -67°; C3-C4-C5-C6 -179°; C4-C5-C6-C7 -71° | 0.00
- 2: C2-C3-C4-C5 171°; C3-C4-C5-C6 -179°; C4-C5-C6-C7 54° | 0.16
- 3: C2-C3-C4-C5 46°; C3-C4-C5-C6 173°; C4-C5-C6-C7 -75° | 1.43
- 4: C2-C3-C4-C5 70°; C3-C4-C5-C6 62°; C4-C5-C6-C7 -171° | 1.58
- 5: C2-C3-C4-C5 -176°; C3-C4-C5-C6 174°; C4-C5-C6-C7 64° | 1.59

**C1CC(CC[C@@H]2CNCO[C@@H]3CC[C@H]23)C1**

- 1: C2-C3-C4-C5 -69°; C3-C4-C5-C6 -174°; C4-C5-C6-C7 -56° | 0.00
- 2: C2-C3-C4-C5 -173°; C3-C4-C5-C6 177°; C4-C5-C6-C7 -169° | 0.60
- 3: C2-C3-C4-C5 173°; C3-C4-C5-C6 175°; C4-C5-C6-C7 -177° | 0.84
- 4: C2-C3-C4-C5 169°; C3-C4-C5-C6 60°; C4-C5-C6-C7 -180° | 0.85
- 5: C2-C3-C4-C5 175°; C3-C4-C5-C6 67°; C4-C5-C6-C7 -171° | 1.32